Computed effects of one substituent (gas phase, 298.15 K, machine-learned potential, ±0.03 eV)

Bond dissociation enthalpy

substituent	molecule	product	bond dissociation enthalpy (eV)
bromo	OC(CCl)CBr	[OH] + ClC[CH]CBr	4.072
mercapto	OC(CS)CCl	[OH] + SC[CH]CCl	4.123
H	CC(O)CCl	C[CH]CCl + [OH]	4.136
chloro	OC(CCl)CCl	[OH] + ClC[CH]CCl	4.139
methylsulfonyl	CS(=O)(=O)CC(O)CCl	CS(=O)(=O)C[CH]CCl + [OH]	4.140
methyl	CCC(O)CCl	CC[CH]CCl + [OH]	4.145
phenyl	OC(CCl)Cc1ccccc1	[OH] + ClC[CH]Cc1ccccc1	4.146
carboxy	O=C(O)CC(O)CCl	O=C(O)C[CH]CCl + [OH]	4.148
dimethylamino	CN(C)CC(O)CCl	CN(C)C[CH]CCl + [OH]	4.162
acetoxy	CC(=O)OCC(O)CCl	CC(=O)OC[CH]CCl + [OH]	4.181
benzyl	OC(CCl)CCc1ccccc1	[OH] + ClC[CH]CCc1ccccc1	4.187
acetyl	CC(=O)CC(O)CCl	CC(=O)C[CH]CCl + [OH]	4.200
carbamoyl	NC(=O)CC(O)CCl	NC(=O)C[CH]CCl + [OH]	4.212
hydroxy	OCC(O)CCl	OC[CH]CCl + [OH]	4.226
acetamido	CC(=O)NCC(O)CCl	CC(=O)NC[CH]CCl + [OH]	4.263

substituent	molecule	product	bond dissociation enthalpy (eV)
dimethylamino	CCc1cncc(N(C)C)c1	CCc1cn[c]c(N(C)C)c1 + [H]	4.526
carbamoyl	CCc1cncc(C(N)=O)c1	CCc1cn[c]c(C(N)=O)c1 + [H]	4.544
tert-butyl	CCc1cncc(C(C)(C)C)c1	CCc1cn[c]c(C(C)(C)C)c1 + [H]	4.574
methoxy	CCc1cncc(OC)c1	CCc1cn[c]c(OC)c1 + [H]	4.580
acetamido	CCc1cncc(NC(C)=O)c1	CCc1cn[c]c(NC(C)=O)c1 + [H]	4.592
hydroxy	CCc1cncc(O)c1	CCc1cn[c]c(O)c1 + [H]	4.603
cyclopropyl	CCc1cncc(C2CC2)c1	CCc1cn[c]c(C2CC2)c1 + [H]	4.609
methylthio	CCc1cncc(SC)c1	CCc1cn[c]c(SC)c1 + [H]	4.611
acetyl	CCc1cncc(C(C)=O)c1	CCc1cn[c]c(C(C)=O)c1 + [H]	4.612
amino	CCc1cncc(N)c1	CCc1cn[c]c(N)c1 + [H]	4.616
isopropyl	CCc1cncc(C(C)C)c1	CCc1cn[c]c(C(C)C)c1 + [H]	4.616
vinyl	C=Cc1cncc(CC)c1	C=Cc1[c]ncc(CC)c1 + [H]	4.618
phenyl	CCc1cncc(-c2ccccc2)c1	CCc1cn[c]c(-c2ccccc2)c1 + [H]	4.630
benzyl	CCc1cncc(Cc2ccccc2)c1	CCc1cn[c]c(Cc2ccccc2)c1 + [H]	4.634
ethyl	CCc1cncc(CC)c1	CCc1[c]ncc(CC)c1 + [H]	4.637
methyl	CCc1cncc(C)c1	CCc1cn[c]c(C)c1 + [H]	4.638
aminomethyl	CCc1cncc(CN)c1	CCc1cn[c]c(CN)c1 + [H]	4.642
hydroxymethyl	CCc1cncc(CO)c1	CCc1cn[c]c(CO)c1 + [H]	4.646
mercapto	CCc1cncc(S)c1	CCc1cn[c]c(S)c1 + [H]	4.649
H	CCc1cccnc1	CCc1cc[c]nc1 + [H]	4.658
formyl	CCc1cncc(C=O)c1	CCc1cn[c]c(C=O)c1 + [H]	4.663
acetoxy	CCc1cncc(OC(C)=O)c1	CCc1cn[c]c(OC(C)=O)c1 + [H]	4.681
trifluoromethyl	CCc1cncc(C(F)(F)F)c1	CCc1cn[c]c(C(F)(F)F)c1 + [H]	4.691
fluoro	CCc1cncc(F)c1	CCc1cn[c]c(F)c1 + [H]	4.693
methoxycarbonyl	CCc1cncc(C(=O)OC)c1	CCc1cn[c]c(C(=O)OC)c1 + [H]	4.697
ethynyl	C#Cc1cncc(CC)c1	C#Cc1[c]ncc(CC)c1 + [H]	4.700
methylsulfonyl	CCc1cncc(S(C)(=O)=O)c1	CCc1cn[c]c(S(C)(=O)=O)c1 + [H]	4.702
carboxy	CCc1cncc(C(=O)O)c1	CCc1cn[c]c(C(=O)O)c1 + [H]	4.702
bromo	CCc1cncc(Br)c1	CCc1cn[c]c(Br)c1 + [H]	4.711
chloro	CCc1cncc(Cl)c1	CCc1cn[c]c(Cl)c1 + [H]	4.712
cyano	CCc1cncc(C#N)c1	CCc1cn[c]c(C#N)c1 + [H]	4.718
nitro	CCc1cncc([N+](=O)[O-])c1	CCc1cn[c]c([N+](=O)[O-])c1 + [H]	4.744

Hydrolysis of the C(=O)-N bond with O

substituent	molecule	product	reaction enthalpy (eV)
carboxy	CC(=O)CC(N)C(=O)NCC(=O)O	CC(=O)CC(N)C(=O)O + NCC(=O)O	0.332
aminomethyl	CC(=O)CC(N)C(=O)NCCN	CC(=O)CC(N)C(=O)O + NCCN	0.360
chloromethyl	CC(=O)CC(N)C(=O)NCCCl	CC(=O)CC(N)C(=O)O + NCCCl	0.371
fluoromethyl	CC(=O)CC(N)C(=O)NCCF	CC(=O)CC(N)C(=O)O + NCCF	0.377
H	CNC(=O)C(N)CC(C)=O	CC(=O)CC(N)C(=O)O + CN	0.393
methoxymethyl	COCCNC(=O)C(N)CC(C)=O	CC(=O)CC(N)C(=O)O + COCCN	0.417
ethyl	CCCNC(=O)C(N)CC(C)=O	CC(=O)CC(N)C(=O)O + CCCN	0.426